**Conformers (calculated, gas phase, atoms numbered as in the SMILES, hydrogens last, ±0.4 kJ/mol)**

O=C1OC[C@@H](CCl)[C@H]1C1CCC1:

conformer  shape                                  energy above the lowest (kJ/mol)
1          C4-C5-C6-Cl7 -68°; C5-C8-C9-C10 -168°  0.0
2          C4-C5-C6-Cl7 -177°; C5-C8-C9-C10 175°  2.2
3          C4-C5-C6-Cl7 -63°; C5-C8-C9-C10 68°    2.4
4          C4-C5-C6-Cl7 -67°; C5-C8-C9-C10 -163°  2.8
5          C4-C5-C6-Cl7 55°; C5-C8-C9-C10 -170°   5.6

O=C1OC[C@@H](CCl)[C@@H]1[C@@H]1CO1:

conformer  shape                                 energy above the lowest (kJ/mol)
1          C4-C5-C6-Cl7 -62°; C5-C8-C9-C10 147°  0.0
2          C4-C5-C6-Cl7 60°; C5-C8-C9-C10 141°   0.6
3          C4-C5-C6-Cl7 180°; C5-C8-C9-C10 44°   2.4
4          C4-C5-C6-Cl7 -66°; C5-C8-C9-C10 43°   4.3
5          C4-C5-C6-Cl7 -66°; C5-C8-C9-C10 149°  6.1

O=C1OC[C@@H](CCl)[C@@H]1[C@H]1CO1:

conformer  shape                                  energy above the lowest (kJ/mol)
1          C4-C5-C6-Cl7 178°; C5-C8-C9-C10 -139°  0.0
2          C4-C5-C6-Cl7 -67°; C5-C8-C9-C10 -141°  0.9
3          C4-C5-C6-Cl7 -60°; C5-C8-C9-C10 -39°   2.0
4          C4-C5-C6-Cl7 59°; C5-C8-C9-C10 -137°   5.6
5          C4-C5-C6-Cl7 -66°; C5-C8-C9-C10 -23°   5.8

O=C1OC[C@@H](CCl)[C@H]1[C@H]1CO1:

conformer  shape                                   energy above the lowest (kJ/mol)
1          C4-C5-C6-Cl7 -66°; C5-C8-C9-C10 -133°   0.0
2          C4-C5-C6-Cl7 -63°; C5-C8-C9-C10 -150°   1.1
3          C4-C5-C6-Cl7 -169°; C5-C8-C9-C10 -154°  8.9
4          C4-C5-C6-Cl7 -170°; C5-C8-C9-C10 -151°  9.3
5          C4-C5-C6-Cl7 -69°; C5-C8-C9-C10 113°    11.8

O=C1OC[C@@H](CCl)[C@H]1Cl:

conformer  shape               energy above the lowest (kJ/mol)
1          C4-C5-C6-Cl7 -178°  0.0
2          C4-C5-C6-Cl7 -64°   0.0
3          C4-C5-C6-Cl7 -68°   2.1
4          C4-C5-C6-Cl7 54°    8.4
5          C4-C5-C6-Cl7 36°    15.6

O=C1OC[C@@H](CCl)[C@H]1Oc1ccccc1:

conformer  shape                                                       energy above the lowest (kJ/mol)
1          C4-C5-C6-Cl7 -63°; C5-C8-O9-C10 -161°; C8-O9-C10-C11 -18°   0.0
2          C4-C5-C6-Cl7 -179°; C5-C8-O9-C10 -160°; C8-O9-C10-C11 160°  0.2
3          C4-C5-C6-Cl7 -68°; C5-C8-O9-C10 -153°; C8-O9-C10-C11 157°   0.4
4          C4-C5-C6-Cl7 -67°; C5-C8-O9-C10 -79°; C8-O9-C10-C11 0°      1.7